Computed positions (Å) and forces (eV/Å, ±0.009), one bond to hydrogen stretched or pressed. Atoms in the order of the SMILES, hydrogens last

molecule,bond,relaxed length (Å),length (Å),"force on H, away from its neighbour (eV/Å)",energy above the relaxed shape (eV)
CCOC(=O)/C=C\c1ccc(OC)cc1,C13–H25,1.090,1.200,-2.605,0.159
CC#CC[C@H](O)[C@@H](O)Cl,C1–H11,1.088,1.197,-2.654,0.160
C=C[C@H](Oc1ccccc1)S/C=C\OC(C)=O,C10–H26,1.080,1.403,-4.810,1.048
C=CC[C@H](C=C)S/C=C\N,C9–H21,1.083,1.408,-4.719,1.035

**CCOC(=O)/C=C\c1ccc(OC)cc1**

atom x y z Fx Fy Fz
C1 -5.550 1.639 0.261 0.027 0.018 0.008
C2 -4.067 1.678 -0.008 -0.021 -0.018 0.015
O3 -3.515 0.444 0.477 0.000 0.017 -0.004
C4 -2.181 0.318 0.320 -0.024 -0.021 0.012
O5 -1.508 1.182 -0.191 0.021 0.026 -0.019
C6 -1.756 -0.982 0.861 -0.010 -0.007 0.007
C7 -0.540 -1.568 0.898 0.026 0.000 -0.008
C8 0.807 -1.220 0.452 -0.011 0.007 -0.001
C9 1.193 -0.037 -0.183 0.001 -0.015 0.006
C10 2.514 0.177 -0.564 -0.013 0.020 -0.003
C11 3.481 -0.794 -0.313 -0.051 -0.032 0.030
O12 4.791 -0.678 -0.642 0.043 0.139 -0.130
C13 5.186 0.511 -1.301 -1.149 0.119 -1.991
C14 3.116 -1.984 0.321 0.028 0.012 -0.010
C15 1.803 -2.184 0.692 -0.006 -0.002 -0.001
H16 -6.011 2.556 -0.101 -0.004 0.003 0.004
H17 -5.746 1.551 1.328 0.001 -0.003 -0.008
H18 -6.010 0.796 -0.248 -0.014 -0.020 -0.007
H19 -3.847 1.768 -1.071 0.008 -0.001 0.000
H20 -3.579 2.505 0.505 0.002 0.006 -0.004
H21 -2.572 -1.544 1.292 -0.004 0.003 -0.001
H22 -0.562 -2.544 1.371 -0.004 -0.008 0.003
H23 0.456 0.724 -0.380 0.004 -0.001 -0.003
H24 2.771 1.103 -1.052 0.007 -0.001 0.001
H25 4.615 0.635 -2.349 1.253 -0.242 2.271
H26 4.998 1.388 -0.678 -0.072 0.003 -0.085
H27 6.251 0.414 -1.477 -0.037 -0.010 -0.088
H28 3.875 -2.730 0.508 -0.005 0.005 -0.001
H29 1.532 -3.111 1.181 -0.002 -0.002 0.006

**CC#CC[C@H](O)[C@@H](O)Cl**

atom x y z Fx Fy Fz
C1 -0.705 2.325 2.538 0.064 -0.416 2.325
C2 -0.376 1.091 1.831 -0.003 0.008 0.086
C3 -0.097 0.066 1.260 -0.012 0.046 0.026
C4 0.220 -1.156 0.524 0.002 -0.028 0.010
C5 -0.255 -1.080 -0.922 -0.026 0.006 -0.014
O6 0.047 -2.331 -1.515 -0.015 -0.001 -0.032
C7 0.475 0.017 -1.687 -0.004 -0.001 -0.004
O8 1.813 -0.248 -1.821 0.012 0.018 0.005
Cl9 -0.331 0.140 -3.324 0.003 -0.001 0.003
H10 0.015 3.107 2.304 0.007 -0.019 0.101
H11 -0.694 2.148 3.722 -0.029 0.403 -2.623
H12 -1.695 2.677 2.257 -0.027 -0.011 0.094
H13 -0.264 -2.015 0.987 0.011 0.016 -0.005
H14 1.295 -1.338 0.535 -0.007 0.001 0.001
H15 -1.327 -0.877 -0.947 0.016 -0.003 0.005
H16 -0.366 -2.343 -2.385 0.016 0.001 0.030
H17 0.353 0.994 -1.234 -0.005 -0.003 -0.004
H18 1.891 -1.191 -2.014 -0.004 -0.013 -0.004

**C=C[C@H](Oc1ccccc1)S/C=C\OC(C)=O**

atom x y z Fx Fy Fz
C1 -2.978 2.212 -0.764 0.000 0.045 -0.022
C2 -2.822 1.138 0.005 -0.013 -0.043 0.009
C3 -1.562 0.789 0.731 -0.018 -0.022 0.032
O4 -0.611 1.788 0.493 0.019 -0.016 0.033
C5 0.486 1.877 1.309 -0.226 0.162 -0.380
C6 0.741 1.046 2.394 0.109 0.064 0.030
C7 1.887 1.263 3.159 -0.013 -0.034 0.037
C8 2.770 2.285 2.849 -0.060 -0.066 -0.002
C9 2.507 3.105 1.754 -0.005 0.259 -0.271
C10 1.372 2.903 0.985 -0.748 2.440 -3.217
S11 -0.983 -0.884 0.260 -0.009 -0.004 0.012
C12 -0.765 -0.616 -1.451 0.001 0.014 -0.018
C13 -0.363 -1.567 -2.289 0.000 -0.005 -0.013
O14 -0.116 -2.832 -1.796 0.002 -0.006 0.005
C15 0.297 -3.776 -2.687 0.006 0.023 -0.061
C16 0.510 -5.082 -1.989 -0.002 -0.009 0.002
O17 0.455 -3.561 -3.857 -0.009 -0.004 0.051
H18 -3.918 2.392 -1.265 0.009 -0.004 0.006
H19 -2.180 2.927 -0.898 -0.013 -0.015 0.002
H20 -3.624 0.422 0.134 0.020 0.018 0.004
H21 -1.770 0.690 1.800 0.000 -0.001 -0.012
H22 0.086 0.227 2.648 -0.015 0.009 -0.024
H23 2.084 0.613 4.000 -0.003 0.009 -0.012
H24 3.657 2.440 3.447 0.000 0.017 -0.013
H25 3.187 3.905 1.498 0.006 -0.011 0.013
H26 1.084 3.716 -0.122 0.950 -2.809 3.787
H27 -0.958 0.378 -1.828 0.005 -0.008 0.009
H28 -0.208 -1.430 -3.346 0.003 0.002 0.004
H29 -0.424 -5.407 -1.536 -0.005 -0.004 0.005
H30 0.857 -5.819 -2.704 0.001 -0.005 -0.004
H31 1.238 -4.956 -1.191 0.007 0.003 0.007

**C=CC[C@H](C=C)S/C=C\N**

atom x y z Fx Fy Fz
C1 3.051 1.873 -0.081 0.017 -0.001 0.000
C2 2.400 0.845 -0.622 0.000 -0.012 0.006
C3 1.192 0.987 -1.498 0.008 0.015 0.009
C4 -0.078 0.347 -0.922 -0.008 -0.009 0.004
C5 -0.492 0.933 0.382 -0.018 0.026 0.022
C6 -1.740 1.313 0.659 0.030 -0.009 0.017
S7 0.214 -1.461 -0.741 0.010 -0.007 0.041
C8 -1.428 -2.016 -0.493 -0.398 -0.129 -0.057
C9 -1.861 -2.434 0.708 -3.715 -1.277 0.411
N10 -1.105 -2.525 1.852 -0.358 -0.162 0.064
H11 3.924 1.724 0.539 -0.010 -0.001 -0.004
H12 2.729 2.892 -0.252 -0.003 0.006 0.005
H13 2.749 -0.164 -0.430 -0.005 0.012 -0.006
H14 0.990 2.047 -1.667 0.001 -0.017 0.004
H15 1.391 0.526 -2.468 -0.003 -0.005 -0.015
H16 -0.886 0.451 -1.648 0.000 -0.002 0.002
H17 0.285 1.021 1.133 -0.004 0.001 -0.004
H18 -2.528 1.224 -0.077 -0.014 -0.001 -0.014
H19 -2.004 1.719 1.625 0.005 -0.003 -0.011
H20 -2.092 -2.055 -1.344 0.035 0.001 0.010
H21 -3.182 -2.905 0.833 4.439 1.553 -0.397
H22 -0.235 -2.013 1.820 -0.019 0.022 -0.066
H23 -1.606 -2.435 2.718 0.010 0.002 -0.021